Electron affinities of radicals (computed, isolated molecules, 298.15 K, from a machine-learned potential, ±2 kJ/mol):

{"radical": "[O]c1ccc(C2CC2)s1", "anion": "[O-]c1ccc(C2CC2)s1", "electron_affinity_kj_per_mol": 186.7}
{"radical": "[O]c1ccc(Cc2ccccc2)s1", "anion": "[O-]c1ccc(Cc2ccccc2)s1", "electron_affinity_kj_per_mol": 198.8}